# Geometry and vibrations (computed, gas phase, Å, at the energy minimum)

## CN(c1ccccc1OC(F)(F)F)[C@H]1SCCCN[C@H]2CCN[C@H]12, C16H22F3N3OS

Harmonic vibrations (cm^-1): 26, 33, 48, 58, 75, 91, 94, 101, 111, 149, 166, 186, 192, 237, 251, 270, 272, 274, 297, 322, 354, 355, 362, 390, 421, 433, 451, 494, 503, 524, 532, 550, 571, 581, 613, 636, 638, 655, 684, 699, 734, 751, 763, 769, 780, 793, 816, 839, 852, 877, 893, 933, 944, 958, 960, 969, 984, 993, 1004, 1027, 1041, 1065, 1082, 1102, 1106, 1122, 1134, 1140, 1152, 1161, 1169, 1180, 1186, 1193, 1199, 1224, 1234, 1235, 1240, 1255, 1261, 1277, 1291, 1302, 1309, 1312, 1319, 1325, 1338, 1341, 1354, 1374, 1384, 1391, 1414, 1418, 1440, 1462, 1474, 1484, 1488, 1495, 1499, 1507, 1517, 1525, 1527, 1540, 1627, 1652, 2939, 2948, 2991, 3001, 3031, 3064, 3072, 3074, 3078, 3088, 3092, 3098, 3118, 3120, 3128, 3133, 3190, 3206, 3216, 3221, 3508, 3555
Zero-point energy: 237.4 kcal/mol
Entropy at 298.15 K (vibrations below 60 cm^-1 counted as 60): 639.3 J/(mol K)
Rotational constants (GHz): 0.328, 0.187, 0.141

46
CN(c1ccccc1OC(F)(F)F)[C@H]1SCCCN[C@H]2CCN[C@H]12 C16H22F3N3OS
H 1.733 -1.733 -0.413
H 0.756 2.801 3.896
H -0.500 -0.688 -2.072
C 2.557 -0.781 -2.168
C -1.212 1.560 1.414
H 2.598 1.254 -2.987
C -1.400 2.710 3.985
C 0.282 -0.409 -1.349
O 1.188 1.797 1.546
C -0.330 -0.229 0.040
H 0.709 -4.598 -0.183
H -2.007 0.811 -1.729
H 1.389 0.181 -3.720
N 1.079 -2.736 -2.102
C 1.739 2.888 0.979
H -3.518 2.489 3.734
H -1.047 -4.623 -0.255
H -1.044 -2.747 -1.835
N 0.978 0.816 -1.719
H 3.015 -1.449 -2.896
H -3.068 0.370 -0.391
F 0.939 3.476 0.094
C 1.899 0.446 -2.781
S -1.426 -1.608 0.603
H 0.715 -2.539 1.082
C -2.543 2.345 3.290
C 1.407 -1.488 -1.421
H 0.348 1.573 -1.948
H -3.351 1.463 1.519
H 1.066 -2.562 -3.099
C -2.450 1.769 2.028
H -2.672 2.075 -0.693
C -0.156 2.516 3.394
H -0.296 -4.225 -2.426
F 2.851 2.515 0.377
C -0.167 -3.396 -1.729
F 2.056 3.822 1.886
C -0.174 -3.970 -0.322
H -1.468 3.146 4.970
N -1.087 1.008 0.125
H 0.488 -0.170 0.753
H -0.593 -3.489 1.734
C -0.253 -2.971 0.838
H 3.323 -0.461 -1.465
C -0.076 1.976 2.124
C -2.279 1.061 -0.706

## CC(=O)CCO[SiH2]c1ccncc1, C9H13NO2Si

Harmonic vibrations (cm^-1): 36, 54, 61, 84, 90, 113, 149, 166, 206, 267, 278, 346, 368, 388, 458, 471, 489, 602, 642, 677, 700, 727, 753, 769, 776, 814, 855, 904, 913, 960, 962, 986, 987, 1004, 1007, 1041, 1097, 1104, 1106, 1153, 1170, 1203, 1236, 1239, 1244, 1315, 1349, 1384, 1406, 1422, 1432, 1443, 1470, 1483, 1513, 1521, 1575, 1631, 1768, 2261, 2268, 3029, 3038, 3053, 3085, 3108, 3111, 3162, 3163, 3169, 3180, 3191
Zero-point energy: 128.9 kcal/mol
Entropy at 298.15 K (vibrations below 60 cm^-1 counted as 60): 491.1 J/(mol K)
Rotational constants (GHz): 1.024, 0.603, 0.487

26
CC(=O)CCO[SiH2]c1ccncc1 C9H13NO2Si
H -0.241 1.096 -1.709
H 0.185 -2.426 -0.943
O 1.725 -1.076 1.470
H -1.296 -2.059 -2.883
H -0.322 -0.494 2.944
O 0.175 1.829 1.146
C -2.858 -0.176 -0.756
C -1.504 -1.571 -1.939
H 2.833 1.645 -0.132
N -2.585 -0.785 -1.913
H -2.347 0.240 1.282
C -2.082 -0.312 0.390
C 0.739 1.595 0.098
H 3.467 -0.061 1.403
H 0.928 2.400 -1.885
H -3.736 0.457 -0.751
H -0.645 2.708 -1.089
C -0.673 -1.774 -0.844
C -0.952 -1.130 0.366
C 2.403 0.165 1.365
C 2.076 0.881 0.070
C 0.159 1.992 -1.229
H 2.150 0.807 2.211
Si 0.162 -1.359 1.852
H 2.107 0.184 -0.770
H 0.131 -2.778 2.243

## CSC(=O)CCc1ccccc1, C10H12OS

Harmonic vibrations (cm^-1): 15, 31, 63, 101, 104, 132, 182, 234, 324, 338, 371, 411, 492, 499, 561, 571, 629, 711, 718, 748, 764, 780, 861, 906, 943, 966, 978, 981, 989, 1005, 1019, 1019, 1051, 1078, 1109, 1172, 1194, 1200, 1217, 1238, 1332, 1354, 1359, 1368, 1379, 1468, 1470, 1478, 1488, 1494, 1534, 1632, 1655, 1736, 3044, 3058, 3064, 3096, 3114, 3165, 3165, 3166, 3178, 3188, 3196, 3207
Zero-point energy: 123.1 kcal/mol
Entropy at 298.15 K (vibrations below 60 cm^-1 counted as 60): 461.0 J/(mol K)
Rotational constants (GHz): 1.325, 0.520, 0.468

24
CSC(=O)CCc1ccccc1 C10H12OS
C 0.133 -1.971 -0.174
H 1.807 -2.931 2.938
O -0.936 -2.330 0.262
H 0.207 -2.193 2.664
C 0.306 -1.379 -1.555
H 0.077 3.885 1.497
S 1.631 -2.090 0.747
C 0.976 -2.834 2.245
H 0.923 1.838 -2.166
C -0.092 3.053 0.829
H 1.319 -0.990 -1.670
H -0.648 0.033 -2.856
H -1.942 0.222 0.564
C -1.231 0.994 0.301
C -1.011 2.064 1.162
C 0.382 1.897 -1.230
C -0.731 -0.283 -1.816
C -0.537 0.899 -0.905
H -1.725 -0.705 -1.675
H -1.559 2.126 2.092
H 1.316 3.735 -0.641
C 0.604 2.968 -0.372
H 0.555 -3.810 2.024
H 0.176 -2.197 -2.268

## NC[C@H]1C[C@H](F)C(=O)O1, C5H8FNO2

Harmonic vibrations (cm^-1): 66, 104, 149, 254, 270, 274, 340, 408, 525, 535, 604, 711, 782, 832, 846, 881, 934, 1001, 1023, 1040, 1095, 1128, 1133, 1199, 1204, 1218, 1298, 1327, 1337, 1370, 1399, 1403, 1425, 1490, 1503, 1663, 1864, 3021, 3080, 3088, 3098, 3124, 3149, 3517, 3603
Zero-point energy: 86.2 kcal/mol
Entropy at 298.15 K (vibrations below 60 cm^-1 counted as 60): 377.5 J/(mol K)
Rotational constants (GHz): 2.563, 1.352, 1.147

17
NC[C@H]1C[C@H](F)C(=O)O1 C5H8FNO2
C -0.239 -0.435 -0.917
C 0.464 -1.570 -0.200
H 1.943 -0.619 0.833
O 1.297 2.624 -0.477
C 0.585 1.669 -0.421
F -1.388 2.582 0.535
H -0.283 -2.326 0.045
H 1.185 -2.024 -0.886
O 0.738 0.585 -1.218
H -1.746 -0.400 0.664
H -0.622 -0.785 -1.874
N 1.063 -1.076 1.035
H -0.233 1.267 1.518
H -2.113 0.634 -0.730
H 1.270 -1.839 1.663
C -0.603 1.451 0.513
C -1.320 0.262 -0.084

## NC[C@H]1C[C@@H](F)C(=O)O1, C5H8FNO2

Harmonic vibrations (cm^-1): 73, 84, 168, 243, 270, 290, 311, 413, 511, 562, 607, 648, 734, 822, 860, 890, 945, 988, 1029, 1050, 1130, 1132, 1158, 1182, 1214, 1228, 1282, 1330, 1339, 1370, 1403, 1422, 1434, 1503, 1507, 1659, 1872, 3009, 3055, 3058, 3081, 3083, 3150, 3521, 3608
Zero-point energy: 86.1 kcal/mol
Entropy at 298.15 K (vibrations below 60 cm^-1 counted as 60): 378.9 J/(mol K)
Rotational constants (GHz): 2.734, 1.216, 1.028

17
NC[C@H]1C[C@@H](F)C(=O)O1 C5H8FNO2
H 1.226 1.951 -0.555
C -1.155 -1.318 -0.911
H 1.974 0.785 1.402
H 0.873 2.916 0.706
C 0.376 -0.362 0.599
C 0.913 0.929 1.175
F -2.178 -1.081 -1.787
H -1.730 -0.661 1.096
C -1.110 -0.361 0.256
H 0.628 -1.191 1.264
H -1.216 -2.362 -0.593
H -1.398 0.632 -0.086
O 0.503 -1.324 -2.711
C 0.199 -1.101 -1.581
O 1.054 -0.598 -0.660
H 0.396 1.112 2.119
N 0.646 2.035 0.268